Computed acidities of O=C(O)c1cccs1 (isolated molecules, 298.15 K, machine-learned potential, ±0.02 eV)

| ion formed | atom | deprotonation enthalpy (eV) |
| --- | --- | --- |
| O=C([O-])c1cccs1 | O | 14.628 |